**Conformers of COC(=O)CSCCN, computed (isolated molecules, atoms numbered as in the SMILES, hydrogens last, from a machine-learned potential, ±0.4 kJ/mol)**

conformer,shape,energy above the lowest (kJ/mol)
1,C1-O2-C3-O4 4°; O2-C3-C5-S6 74°; C3-C5-S6-C7 55°; C5-S6-C7-C8 -123°; S6-C7-C8-N9 63°,0.0
2,C1-O2-C3-O4 2°; O2-C3-C5-S6 91°; C3-C5-S6-C7 60°; C5-S6-C7-C8 67°; S6-C7-C8-N9 -179°,0.2
3,C1-O2-C3-O4 2°; O2-C3-C5-S6 85°; C3-C5-S6-C7 63°; C5-S6-C7-C8 -99°; S6-C7-C8-N9 -61°,0.9
4,C1-O2-C3-O4 2°; O2-C3-C5-S6 95°; C3-C5-S6-C7 70°; C5-S6-C7-C8 167°; S6-C7-C8-N9 -70°,2.0
5,C1-O2-C3-O4 0°; O2-C3-C5-S6 -173°; C3-C5-S6-C7 -66°; C5-S6-C7-C8 -67°; S6-C7-C8-N9 -59°,2.6